# Calculated vibrations (isolated molecules, harmonic)

## O=S(=O)(Nc1ccc(C(F)(F)F)cc1)[C@@H]1CN[C@@H]2CCO[C@H]12, C13H15F3N2O3S

Harmonic vibrations (cm^-1): 10, 22, 36, 46, 79, 84, 115, 143, 155, 190, 210, 221, 244, 268, 280, 309, 333, 386, 407, 414, 415, 431, 437, 512, 555, 566, 585, 591, 606, 621, 643, 647, 669, 713, 751, 780, 782, 792, 819, 846, 852, 857, 869, 874, 911, 927, 952, 964, 973, 980, 996, 1031, 1035, 1052, 1078, 1093, 1098, 1131, 1134, 1153, 1174, 1189, 1206, 1207, 1218, 1221, 1251, 1259, 1264, 1274, 1296, 1307, 1314, 1340, 1342, 1358, 1359, 1372, 1383, 1392, 1406, 1439, 1475, 1490, 1502, 1516, 1545, 1560, 1640, 1667, 3059, 3072, 3074, 3080, 3098, 3114, 3129, 3141, 3143, 3180, 3206, 3214, 3234, 3519, 3532
Zero-point energy: 7.776 eV
Entropy at 298.15 K (vibrations below 60 cm^-1 counted as 60): 587.4 J/(mol K)
Rotational constants (GHz): 0.517, 0.136, 0.125

## O=S(=O)(Nc1ccc(C(F)(F)F)cc1)[C@@H]1CN[C@H]2CCO[C@@H]21, C13H15F3N2O3S

Harmonic vibrations (cm^-1): 5, 23, 32, 47, 69, 97, 105, 117, 154, 182, 198, 218, 231, 248, 274, 291, 345, 375, 398, 411, 420, 429, 441, 496, 516, 556, 578, 585, 605, 620, 624, 645, 661, 698, 732, 747, 756, 784, 846, 850, 854, 871, 876, 903, 923, 938, 946, 976, 979, 980, 993, 1037, 1043, 1062, 1092, 1111, 1131, 1145, 1177, 1180, 1184, 1198, 1204, 1206, 1211, 1219, 1236, 1245, 1260, 1284, 1300, 1311, 1318, 1342, 1344, 1358, 1383, 1390, 1396, 1412, 1436, 1444, 1447, 1498, 1506, 1520, 1528, 1560, 1640, 1667, 2994, 3023, 3043, 3067, 3072, 3100, 3116, 3116, 3136, 3189, 3204, 3216, 3233, 3499, 3548
Zero-point energy: 7.763 eV
Entropy at 298.15 K (vibrations below 60 cm^-1 counted as 60): 593.2 J/(mol K)
Rotational constants (GHz): 0.547, 0.129, 0.119

## O=S(=O)(Nc1ccc(CCO)c(Br)c1)c1ncon1, C10H10BrN3O4S

Harmonic vibrations (cm^-1): 13, 23, 44, 54, 63, 81, 108, 138, 165, 165, 189, 226, 260, 290, 307, 320, 344, 351, 388, 410, 449, 458, 486, 530, 551, 597, 610, 626, 662, 686, 734, 741, 767, 832, 881, 884, 903, 912, 913, 942, 955, 970, 975, 989, 1047, 1065, 1086, 1142, 1158, 1192, 1208, 1226, 1232, 1253, 1281, 1286, 1326, 1329, 1364, 1375, 1393, 1417, 1450, 1476, 1483, 1485, 1515, 1527, 1572, 1616, 1649, 3036, 3058, 3110, 3116, 3181, 3196, 3231, 3280, 3562, 3831
Zero-point energy: 5.625 eV
Entropy at 298.15 K (vibrations below 60 cm^-1 counted as 60): 577.2 J/(mol K)
Rotational constants (GHz): 0.461, 0.155, 0.141

## O=S(=O)(Nc1ccc(CCO)o1)c1cc2ccccc2s1, C14H13NO4S2

Harmonic vibrations (cm^-1): 33, 44, 60, 74, 80, 92, 115, 123, 155, 182, 202, 228, 261, 291, 297, 332, 342, 364, 396, 416, 421, 446, 484, 491, 495, 531, 552, 572, 584, 625, 640, 648, 698, 704, 722, 739, 759, 778, 805, 855, 858, 867, 870, 885, 887, 931, 963, 986, 997, 1008, 1020, 1029, 1043, 1066, 1092, 1095, 1151, 1179, 1197, 1202, 1207, 1214, 1222, 1241, 1274, 1280, 1338, 1357, 1359, 1370, 1396, 1417, 1434, 1456, 1462, 1466, 1494, 1513, 1546, 1605, 1619, 1643, 1673, 3013, 3043, 3098, 3103, 3186, 3194, 3205, 3213, 3228, 3260, 3278, 3563, 3808
Zero-point energy: 6.927 eV
Entropy at 298.15 K (vibrations below 60 cm^-1 counted as 60): 580.4 J/(mol K)
Rotational constants (GHz): 0.385, 0.269, 0.205

## O=S(=O)(Nc1ccc(CNc2ncon2)c(F)c1)[C@@H]1CCCOC1, C14H17FN4O4S

Harmonic vibrations (cm^-1): 36, 41, 45, 54, 67, 77, 98, 106, 130, 161, 165, 205, 220, 247, 256, 265, 285, 298, 321, 346, 382, 393, 422, 437, 450, 458, 472, 509, 525, 537, 555, 568, 594, 598, 612, 627, 672, 727, 740, 769, 778, 792, 807, 839, 862, 868, 875, 894, 909, 917, 920, 937, 955, 975, 982, 984, 992, 1017, 1047, 1050, 1100, 1126, 1136, 1144, 1166, 1172, 1178, 1191, 1205, 1217, 1239, 1248, 1281, 1284, 1308, 1311, 1317, 1322, 1331, 1341, 1357, 1365, 1374, 1384, 1385, 1401, 1420, 1430, 1484, 1485, 1497, 1498, 1500, 1506, 1513, 1547, 1576, 1635, 1638, 1673, 2991, 3018, 3035, 3045, 3049, 3084, 3095, 3106, 3111, 3138, 3139, 3196, 3200, 3235, 3282, 3576, 3603
Zero-point energy: 8.745 eV
Entropy at 298.15 K (vibrations below 60 cm^-1 counted as 60): 623.7 J/(mol K)
Rotational constants (GHz): 0.330, 0.195, 0.161